## Computed bond strengths (isolated molecules, 298.15 K, some bonds left out, ±0.5 kcal/mol)

### CC(=O)NCN(C)C(=O)CC(C)(C)C

| bond | radicals formed | bond dissociation enthalpy (kcal/mol) |
| --- | --- | --- |
| C-C | [CH3] + CN(CN[C]=O)C(=O)CC(C)(C)C | 89.2 |
| C-N | C[C]=O + CN(C[NH])C(=O)CC(C)(C)C | 99.3 |
| C-N | CC([NH])=O + [CH2]N(C)C(=O)CC(C)(C)C | 91.9 |
| C-N | [CH2]NC(C)=O + C[N]C(=O)CC(C)(C)C | 87.5 |
| C-N | CC(=O)NC[N]C(=O)CC(C)(C)C + [CH3] | 89.9 |
| C-N | C[N]CNC(C)=O + CC(C)(C)C[C]=O | 92.2 |
| C-C | CC(=O)NCN(C)[C]=O + [CH2]C(C)(C)C | 86.7 |
| C-C | [CH2]C(=O)N(C)CNC(C)=O + C[C](C)C | 82.6 |
| C-C | C[C](C)CC(=O)N(C)CNC(C)=O + [CH3] | 86.1 |
| C-H | [CH2]C(=O)NCN(C)C(=O)CC(C)(C)C + [H] | 98.4 |
| N-H | CC(=O)[N]CN(C)C(=O)CC(C)(C)C + [H] | 110.2 |
| C-H | CC(=O)N[CH]N(C)C(=O)CC(C)(C)C + [H] | 95.7 |
| C-H | [CH2]N(CNC(C)=O)C(=O)CC(C)(C)C + [H] | 93.2 |
| C-H | CC(=O)NCN(C)C(=O)[CH]C(C)(C)C + [H] | 94.7 |

### CN(C)C1C=CC=CC1=O

| bond | radicals formed | bond dissociation enthalpy (kcal/mol) |
| --- | --- | --- |
| C-N | [CH3] + C[N]C1C=CC=CC1=O | 78.6 |
| C-N | C[N]C + O=C1[CH]C=CC=C1 | 46.2 |
| C-H | [CH2]N(C)C1C=CC=CC1=O + [H] | 92.7 |
| C-H | CN(C)[C]1C=CC=CC1=O + [H] | 58.0 |
| C-H | CN(C)C1[C]=CC=CC1=O + [H] | 111.2 |
| C-H | CN(C)C1C=[C]C=CC1=O + [H] | 112.0 |
| C-H | CN(C)C1C=C[C]=CC1=O + [H] | 110.1 |
| C-H | CN(C)C1C=CC=[C]C1=O + [H] | 113.0 |

### OCCC1=CCCC1

| bond | radicals formed | bond dissociation enthalpy (kcal/mol) |
| --- | --- | --- |
| C-O | [OH] + [CH2]CC1=CCCC1 | 95.8 |
| C-C | [CH2]O + [CH2]C1=CCCC1 | 73.3 |
| C-C | [CH2]CO + [C]1=CCCC1 | 106.5 |
| O-H | [O]CCC1=CCCC1 + [H] | 106.2 |
| C-H | O[CH]CC1=CCCC1 + [H] | 94.8 |
| C-H | OC[CH]C1=CCCC1 + [H] | 87.2 |
| C-H | OCCC1=[C]CCC1 + [H] | 113.8 |
| C-H | OCCC1=C[CH]CC1 + [H] | 84.6 |
| C-H | OCCC1=CC[CH]C1 + [H] | 97.5 |
| C-H | OCCC1=CCC[CH]1 + [H] | 85.1 |

### CC(=C=O)Oc1ccccc1

| bond | radicals formed | bond dissociation enthalpy (kcal/mol) |
| --- | --- | --- |
| C-C | [CH3] + O=C=[C]Oc1ccccc1 | 85.0 |
| C-O | C[C]=C=O + [O]c1ccccc1 | 59.0 |
| C-O | CC([O])=C=O + [c]1ccccc1 | 65.2 |
| C-H | [CH2]C(=C=O)Oc1ccccc1 + [H] | 81.5 |
| C-H | CC(=C=O)Oc1[c]cccc1 + [H] | 113.4 |
| C-H | CC(=C=O)Oc1c[c]ccc1 + [H] | 112.5 |
| C-H | CC(=C=O)Oc1cc[c]cc1 + [H] | 113.7 |

### CNCc1nnno1

| bond | radicals formed | bond dissociation enthalpy (kcal/mol) |
| --- | --- | --- |
| C-N | [CH3] + [NH]Cc1nnno1 | 83.6 |
| C-N | C[NH] + [CH2]c1nnno1 | 74.4 |
| C-H | [CH2]NCc1nnno1 + [H] | 94.0 |
| N-H | C[N]Cc1nnno1 + [H] | 96.4 |
| C-H | CN[CH]c1nnno1 + [H] | 77.8 |

### CC(=O)Oc1cc(F)on1

| bond | radicals formed | bond dissociation enthalpy (kcal/mol) |
| --- | --- | --- |
| C-C | [CH3] + O=[C]Oc1cc(F)on1 | 95.4 |
| C-O | C[C]=O + [O]c1cc(F)on1 | 78.5 |
| C-O | CC([O])=O + Fc1c[c]no1 | 102.6 |
| C-F | CC(=O)Oc1c[c]on1 + [F] | 129.5 |
| C-H | [CH2]C(=O)Oc1cc(F)on1 + [H] | 98.4 |
| C-H | CC(=O)Oc1[c]c(F)on1 + [H] | 123.0 |

### CC(=O)Oc1ccc2cc(O)oc2c1

| bond | radicals formed | bond dissociation enthalpy (kcal/mol) |
| --- | --- | --- |
| C-C | [CH3] + O=[C]Oc1ccc2cc(O)oc2c1 | 93.5 |
| C-O | C[C]=O + [O]c1ccc2cc(O)oc2c1 | 70.7 |
| C-O | CC([O])=O + Oc1cc2cc[c]cc2o1 | 99.7 |
| C-O | CC(=O)Oc1ccc2c[c]oc2c1 + [OH] | 119.5 |
| C-H | [CH2]C(=O)Oc1ccc2cc(O)oc2c1 + [H] | 98.6 |
| C-H | CC(=O)Oc1[c]cc2cc(O)oc2c1 + [H] | 114.9 |
| C-H | CC(=O)Oc1c[c]c2cc(O)oc2c1 + [H] | 113.9 |
| C-H | CC(=O)Oc1ccc2[c]c(O)oc2c1 + [H] | 122.0 |
| O-H | CC(=O)Oc1ccc2cc([O])oc2c1 + [H] | 67.7 |
| C-H | CC(=O)Oc1[c]c2oc(O)cc2cc1 + [H] | 117.1 |

### CC(C)(C)CC=Cc1cccc(Br)c1

| bond | radicals formed | bond dissociation enthalpy (kcal/mol) |
| --- | --- | --- |
| C-C | [CH3] + C[C](C)CC=Cc1cccc(Br)c1 | 87.6 |
| C-C | C[C](C)C + [CH2]C=Cc1cccc(Br)c1 | 68.2 |
| C-C | [CH2]C(C)(C)C + [CH]=Cc1cccc(Br)c1 | 102.0 |
| C-C | [CH]=CCC(C)(C)C + Brc1c[c]ccc1 | 117.2 |
| C-Br | CC(C)(C)CC=Cc1c[c]ccc1 + [Br] | 82.1 |
| C-H | [CH2]C(C)(C)CC=Cc1cccc(Br)c1 + [H] | 102.6 |
| C-H | CC(C)(C)[CH]C=Cc1cccc(Br)c1 + [H] | 80.9 |
| C-H | CC(C)(C)C[C]=Cc1cccc(Br)c1 + [H] | 107.2 |
| C-H | CC(C)(C)CC=[C]c1cccc(Br)c1 + [H] | 104.0 |
| C-H | CC(C)(C)CC=Cc1[c]ccc(Br)c1 + [H] | 112.7 |
| C-H | CC(C)(C)CC=Cc1c[c]cc(Br)c1 + [H] | 112.7 |
| C-H | CC(C)(C)CC=Cc1cc[c]c(Br)c1 + [H] | 114.4 |
| C-H | CC(C)(C)CC=Cc1[c]c(Br)ccc1 + [H] | 113.2 |